Calculated heats of reaction (isolated molecules, 298.15 K, ±0.6 kcal/mol):

reaction: type; heat of reaction (kcal/mol)
- O=C(O)C1CC=CCC1 + Br → O=C(O)C1CCCC(Br)C1: addition of hydrogen bromide to the C=C bond; -18.2
- CC(=O)OC(C)C=O + OO → CC(=O)OC(C)C(=O)O + O: oxidation of the C(=O)-H group with hydrogen peroxide; -88.2
- O=[N+]([O-])C1C=N1 + 3 [H][H] → NC1C=N1 + 2 O: reduction of the nitro group with hydrogen; -107.7
- CCNC(=O)NCF + O → CCN + O=C(O)NCF: hydrolysis of the C(=O)-N bond; 4.6
- COOCCCO + C → CCO + CCOOC: exchange of groups with methane; 3.6
- OCCSc1nnns1 → C=CSc1nnns1 + O: loss of water; 11.0
- CS(=O)CC=N + ClCl → CS(=O)C(Cl)C=N + Cl: chlorination of a saturated carbon; -26.0
- C=CC=NCOC + ClCl → C=CC=NCOCCl + Cl: chlorination of a saturated carbon; -31.8